Calculated geometry (gas phase, Å, at the energy minimum)

**CC(=O)[C@@H]1CCC[C@@H](F)[C@@H]1N(C=O)S(=O)(=O)[C@@H]1CCC[C@H]2CC[C@@H]21, C17H26FNO4S**

50
CC(=O)[C@@H]1CCC[C@@H](F)[C@@H]1N(C=O)S(=O)(=O)[C@@H]1CCC[C@H]2CC[C@@H]21 C17H26FNO4S
H -0.8013 1.0807 -0.6130
O -1.1194 -0.5145 1.0022
C -2.4776 0.6834 -2.7762
H -0.9566 -1.3766 3.5887
H -3.2251 0.1124 -3.3298
S 0.0286 -1.2633 0.5820
H -0.3765 0.8374 2.7658
C 1.0125 -2.0388 3.0021
H 0.8487 1.0291 -3.1600
H -2.0194 -0.8211 -1.3211
F 1.2480 2.2283 -1.5993
O 2.5288 -1.6655 -0.9209
H 0.6497 -3.0093 2.6650
H -0.3184 0.3414 5.2167
H -0.2143 3.1865 -3.5377
O -0.0251 -1.0767 -3.8229
H 2.5446 0.1090 2.9049
C 1.2619 2.1761 3.0727
H -0.0280 -2.1334 4.8687
C 1.6237 0.2378 2.3229
H 2.1822 -1.5742 1.2354
C 1.3390 -1.1482 1.7775
C 1.7159 1.6375 1.6823
C 0.4381 -0.0378 4.5280
H 1.9755 -2.2148 3.4877
H 0.9395 1.8021 0.9383
H 1.9883 -0.3032 -2.3079
C -0.9798 -1.3026 -3.1059
N 0.6076 -0.4176 -0.7682
H -1.4087 -3.1900 -4.0085
H 0.6381 3.0661 3.0965
C -1.7797 1.6881 -3.6841
C -1.7255 -2.6039 -3.1519
C 1.7847 -0.8289 -1.3741
C 0.5831 0.8047 3.2848
C -0.7197 2.4587 -2.9039
C -1.4853 -0.2794 -2.1029
H -1.5082 -3.1451 -2.2283
C -0.3504 0.4995 -1.4188
C 0.0399 -1.4383 4.0308
H -2.5105 2.3809 -4.1001
H -2.8018 -2.4320 -3.1805
H -1.1799 3.0031 -2.0751
H 2.1189 2.3087 3.7341
H -3.0107 1.2189 -1.9870
C 0.3158 1.5085 -2.3439
H -1.3110 1.1709 -4.5236
O -0.1417 -2.6309 0.2093
H 1.3881 -0.0817 5.0694
H 2.6737 1.9581 1.2801

Rotational constants (GHz): 0.393, 0.176, 0.153

**CC(=O)[C@@H]1CCC[C@@H](F)[C@@H]1N(C=O)S(=O)(=O)[C@H]1CCC[C@H]2CC[C@@H]21, C17H26FNO4S**

50
CC(=O)[C@@H]1CCC[C@@H](F)[C@@H]1N(C=O)S(=O)(=O)[C@H]1CCC[C@H]2CC[C@@H]21 C17H26FNO4S
C -1.1141 1.2152 -2.6890
C 1.0902 -2.6962 3.1913
S -0.3873 1.3130 0.8956
H 1.4331 -2.4151 1.0408
H -4.4724 0.3828 -2.2780
O -1.4526 1.3632 1.8458
C -3.6431 1.0781 -2.1987
H -3.3850 1.2557 -1.1562
H 0.2329 -2.8769 3.8403
H 1.6570 1.8141 4.7657
H -0.2826 -2.7257 1.3664
H -0.5333 -1.5622 -2.4363
C 0.9957 0.4486 1.6100
O 0.0795 2.5058 0.2645
H -0.4590 -0.5178 -4.8728
O -2.2829 -1.4209 -0.9015
H -0.9027 1.8879 -4.7244
O -2.5994 -0.2505 -3.8704
C 0.3329 0.1309 -4.5051
H 0.8218 -0.7046 5.2841
H 1.9845 0.0134 -3.1106
H 0.6146 1.0764 -1.4821
H 1.5160 2.4096 2.4165
C 1.6827 1.3618 2.6647
H 2.5342 -0.3603 5.0958
C -0.2589 0.4483 -1.6622
H 1.8007 -3.5130 3.2877
H 2.7579 1.1950 2.5877
C 0.2704 -0.8650 -2.2163
H 1.5238 -1.5408 -3.8006
H -1.3166 2.1890 -2.2362
C -0.2805 1.4192 -3.9618
H 0.9856 0.3667 -5.3460
F 1.0609 -1.4467 -1.2186
H -0.3719 -0.6865 2.8107
H -2.1534 -0.6741 0.9834
C 1.5758 -0.3575 4.5755
H 2.5979 -1.2074 2.8805
C -2.4663 0.5666 -2.9869
C 0.6300 -2.2881 1.7641
C 1.6106 -1.2508 3.3508
C -1.8419 -0.6715 -0.0646
N -0.9016 0.3093 -0.3421
H -3.9361 2.0415 -2.6225
H 0.5197 2.1253 -3.7219
C 1.2172 1.0727 4.0995
C 0.5812 -0.8399 2.2971
C 1.1325 -0.5947 -3.4282
H 1.6649 0.2596 0.7680
H 0.1372 1.2167 4.1465

Rotational constants (GHz): 0.436, 0.156, 0.147